# Calculated conformers (gas phase, atoms numbered as in the SMILES, hydrogens last, machine-learned potential, ±0.004 eV)

## NCc1cccc(-c2ccc(C(F)(F)F)cc2)c1

conformer	shape	energy above the lowest (eV)
1	H19-N1-C2-C3 -178°; N1-C2-C3-C4 50°; C6-C7-C8-C9 142°; C10-C11-C12-F13 -161°	0.000
2	H19-N1-C2-C3 -58°; N1-C2-C3-C4 86°; C6-C7-C8-C9 141°; C10-C11-C12-F13 -98°	0.003
3	H19-N1-C2-C3 59°; N1-C2-C3-C4 98°; C6-C7-C8-C9 -142°; C10-C11-C12-F13 -6°	0.009
4	H19-N1-C2-C3 -66°; N1-C2-C3-C4 51°; C6-C7-C8-C9 38°; C10-C11-C12-F13 157°	0.025

## C[S@@](=O)[C@@H]1N[C@H]1N

conformer	shape	energy above the lowest (eV)
1	C1-S2-C4-N5 -83°; N5-C6-N7-H14 -88°; hydrogen bond N5-H···O3 2.26 Å	0.000
2	C1-S2-C4-N5 -55°; N5-C6-N7-H14 148°	0.149
3	C1-S2-C4-N5 158°; N5-C6-N7-H14 147°	0.223

15
C[S@@](=O)[C@@H]1N[C@H]1N conformer 1, 0.000 eV
C -1.7987 1.5966 0.6493
S -1.5979 0.0322 -0.2090
O -1.4167 0.3633 -1.6473
C 0.0694 -0.2814 0.3866
N 1.1535 0.3719 -0.3518
C 0.9339 -1.0836 -0.4827
N 1.8746 -1.9955 0.0683
H -2.7465 2.0172 0.3241
H -1.8198 1.4117 1.7222
H -0.9752 2.2547 0.3796
H 0.1615 -0.3264 1.4653
H 0.7377 0.8261 -1.1672
H 0.5025 -1.4089 -1.4208
H 2.6078 -2.1862 -0.6015
H 2.3140 -1.5918 0.8851

15
C[S@@](=O)[C@@H]1N[C@H]1N conformer 2, 0.149 eV
C -1.1159 -0.0660 -2.2176
S -1.0123 -1.1495 -0.7941
O 0.1185 -2.0743 -1.0424
C -0.4287 0.1148 0.3508
N 0.7749 0.8558 -0.0329
C 0.8419 -0.1197 1.0571
N 0.9450 0.4018 2.3879
H -0.1317 0.3705 -2.3704
H -1.4126 -0.6815 -3.0623
H -1.8649 0.7020 -2.0274
H -1.2219 0.6276 0.8810
H 0.7157 1.7817 0.3809
H 1.3930 -1.0099 0.7775
H 0.4831 -0.2115 3.0464
H 1.9159 0.4581 2.6655

15
C[S@@](=O)[C@@H]1N[C@H]1N conformer 3, 0.223 eV
C -0.8265 -2.0653 0.2975
S 0.4072 -1.1992 1.2790
O 1.6099 -2.0604 1.2900
C 0.6860 0.0849 0.0705
N 1.2500 1.3135 0.6291
C -0.1062 1.3309 0.0884
N -0.3012 1.9739 -1.1764
H -1.0904 -2.9633 0.8501
H -1.7032 -1.4318 0.1715
H -0.3911 -2.3354 -0.6629
H 1.0554 -0.2794 -0.8819
H 1.8759 1.7188 -0.0592
H -0.8619 1.4500 0.8580
H -1.0339 1.5227 -1.7070
H -0.5700 2.9399 -1.0467